Bonds broken and formed (calculated, gas phase, 298.15 K, bond dissociation enthalpies in kJ/mol, machine-learned potential, ±2 kJ/mol)

C=CC1CCCC(C(C)=O)O1 + CCl → C + C=CC1CCC(Cl)C(C(C)=O)O1: ΔH -26 kJ/mol
  broken: H-C in C=CC1CCCC(C(C)=O)O1 420, C-Cl in CCl 350
  formed: H-C in C 438, C-Cl in C=CC1CCC(Cl)C(C(C)=O)O1 358